## Heats of reaction, calculated (isolated molecules, 298.15 K, from a machine-learned potential, ±0.9 kcal/mol)

| reaction | type | ΔH (kcal/mol) | Gibbs energy of reaction (kcal/mol) |
| --- | --- | --- | --- |
| N=C(COc1ccccc1)c1ccc(N)cc1 + methane (C) → Cc1ccc(N)cc1 + N=CCOc1ccccc1 | exchange of groups with methane | 10.9 | 6.7 |
| N=C(COc1ccccc1)c1ccc(N)cc1 + hydrogen ([H][H]) → Nc1ccc(C(N)COc2ccccc2)cc1 | hydrogenation of the C=N bond | -20.6 | -12.4 |